**Calculated reaction enthalpies from bond strengths (isolated molecules, 298.15 K, bond dissociation enthalpies in kcal/mol, ±0.5 kcal/mol)**

FC1SC2CCCC12 + Cl → FC1SC2C(Cl)CCC12 + [H][H]; broken C-H in FC1SC2CCCC12 97.1, Cl-H in Cl 103.0; formed C-Cl in FC1SC2C(Cl)CCC12 83.4, H-H in [H][H] 104.1; ΔH 200.1 - 187.5 = 12.6 kcal/mol